Computed reaction enthalpies from bond strengths (isolated molecules, 298.15 K, bond dissociation enthalpies in kcal/mol, from a machine-learned potential, ±0.5 kcal/mol)

CCCOCC(C)=O + ammonia (N) -> CC(=O)COCN + ethane (CC): ΔH 4.7 kcal/mol
  broken: C-C in CCCOCC(C)=O 87.0, N-H in ammonia (N) 107.2
  formed: C-N in CC(=O)COCN 88.5, C-H in ethane (CC) 101.0